# Effects of one substituent, calculated (isolated molecules, 298.15 K, ±2 kJ/mol)

## Bond dissociation enthalpy

substituent: molecule, product, bond dissociation enthalpy (kJ/mol)
amino: NC(CO)CC(F)(F)F, N[C](CO)CC(F)(F)F + [H], 382.6
methylthio: CSC(CO)CC(F)(F)F, CS[C](CO)CC(F)(F)F + [H], 383.8
mercapto: OCC(S)CC(F)(F)F, OC[C](S)CC(F)(F)F + [H], 391.0
2-oxopropyl: CC(=O)CC(CO)CC(F)(F)F, CC(=O)C[C](CO)CC(F)(F)F + [H], 403.7
tert-butyl: CC(C)(C)C(CO)CC(F)(F)F, CC(C)(C)[C](CO)CC(F)(F)F + [H], 403.9
methyl: CC(CO)CC(F)(F)F, C[C](CO)CC(F)(F)F + [H], 405.8
propargyl: C#CCC(CO)CC(F)(F)F, C#CC[C](CO)CC(F)(F)F + [H], 413.6
trifluoromethoxy: OCC(CC(F)(F)F)OC(F)(F)F, OC[C](CC(F)(F)F)OC(F)(F)F + [H], 416.9
fluoro: OCC(F)CC(F)(F)F, OC[C](F)CC(F)(F)F + [H], 418.0
H: OCCCC(F)(F)F, OC[CH]CC(F)(F)F + [H], 420.9

substituent: molecule, product, bond dissociation enthalpy (kJ/mol)
carbamoyl: CC(=O)c1ccc(C(N)=O)cn1, CC(=O)c1c[c]c(C(N)=O)cn1 + [H], 462.3
dimethylamino: CC(=O)c1ccc(N(C)C)cn1, CC(=O)c1c[c]c(N(C)C)cn1 + [H], 463.7
tert-butyl: CC(=O)c1ccc(C(C)(C)C)cn1, CC(=O)c1c[c]c(C(C)(C)C)cn1 + [H], 463.8
isopropyl: CC(=O)c1ccc(C(C)C)cn1, CC(=O)c1c[c]c(C(C)C)cn1 + [H], 466.0
cyclopropyl: CC(=O)c1ccc(C2CC2)cn1, CC(=O)c1c[c]c(C2CC2)cn1 + [H], 466.4
acetyl: CC(=O)c1ccc(C(C)=O)nc1, CC(=O)c1[c]cc(C(C)=O)nc1 + [H], 466.8
aminomethyl: CC(=O)c1ccc(CN)cn1, CC(=O)c1c[c]c(CN)cn1 + [H], 467.5
ethyl: CCc1ccc(C(C)=O)nc1, CCc1[c]cc(C(C)=O)nc1 + [H], 467.8
benzyl: CC(=O)c1ccc(Cc2ccccc2)cn1, CC(=O)c1c[c]c(Cc2ccccc2)cn1 + [H], 470.0
hydroxymethyl: CC(=O)c1ccc(CO)cn1, CC(=O)c1c[c]c(CO)cn1 + [H], 470.2
acetamido: CC(=O)Nc1ccc(C(C)=O)nc1, CC(=O)Nc1[c]cc(C(C)=O)nc1 + [H], 472.5
formyl: CC(=O)c1ccc(C=O)cn1, CC(=O)c1c[c]c(C=O)cn1 + [H], 472.9
acetoxy: CC(=O)Oc1ccc(C(C)=O)nc1, CC(=O)Oc1[c]cc(C(C)=O)nc1 + [H], 473.2
methoxycarbonyl: COC(=O)c1ccc(C(C)=O)nc1, COC(=O)c1[c]cc(C(C)=O)nc1 + [H], 474.2
bromo: CC(=O)c1ccc(Br)cn1, CC(=O)c1c[c]c(Br)cn1 + [H], 474.8
trifluoromethyl: CC(=O)c1ccc(C(F)(F)F)cn1, CC(=O)c1c[c]c(C(F)(F)F)cn1 + [H], 474.8
methylsulfonyl: CC(=O)c1ccc(S(C)(=O)=O)cn1, CC(=O)c1c[c]c(S(C)(=O)=O)cn1 + [H], 475.6
cyano: CC(=O)c1ccc(C#N)cn1, CC(=O)c1c[c]c(C#N)cn1 + [H], 476.7
fluoro: CC(=O)c1ccc(F)cn1, CC(=O)c1c[c]c(F)cn1 + [H], 479.8
nitro: CC(=O)c1ccc([N+](=O)[O-])cn1, CC(=O)c1c[c]c([N+](=O)[O-])cn1 + [H], 482.1

## Proton affinity

substituent: molecule, product, proton affinity (kJ/mol)
4-nitrophenyl: CC(C)(C)CC(CN)c1ccc([N+](=O)[O-])cc1, CC(C)(C)CC(C[NH3+])c1ccc([N+](=O)[O-])cc1, 914.4
H: CC(C)(C)CCCN, CC(C)(C)CCC[NH3+], 926.5
hydroxy: CC(C)(C)CC(O)CN, CC(C)(C)CC(O)C[NH3+], 938.2
formyl: CC(C)(C)CC(C=O)CN, CC(C)(C)CC(C=O)C[NH3+], 940.1
amino: CC(C)(C)CC(N)CN, CC(C)(C)CC(N)C[NH3+], 961.8
dimethylamino: CN(C)C(CN)CC(C)(C)C, CN(C)C(C[NH3+])CC(C)(C)C, 973.6